Computed bond dissociation enthalpy by substituent (gas phase, 298.15 K, ±2 kJ/mol)

| substituent | molecule | product | bond dissociation enthalpy (kJ/mol) |
| --- | --- | --- | --- |
| benzyl | NNC(=S)NCc1ccccc1 | N[N]C(=S)NCc1ccccc1 + [H] | 320 |
| H | NNC(N)=S | N[N]C(N)=S + [H] | 324 |
| trimethylsilyl | C[Si](C)(C)NC(=S)NN | C[Si](C)(C)NC(=S)[N]N + [H] | 324 |
| trifluoromethyl | NNC(=S)NC(F)(F)F | N[N]C(=S)NC(F)(F)F + [H] | 327 |
| ethynyl | C#CNC(=S)NN | C#CNC(=S)[N]N + [H] | 332 |
| methylthio | CSNC(=S)NN | CSNC(=S)[N]N + [H] | 332 |
| methoxycarbonyl | COC(=O)NC(=S)NN | COC(=O)NC(=S)[N]N + [H] | 360 |